**Conformers (calculated, isolated molecules, atoms numbered as in the SMILES, hydrogens last, ±0.4 kJ/mol)**

CS[C@@H](Oc1cc([N+](=O)[O-])nn1C)n1ccnn1

| conformer | shape | ΔE (kJ/mol) |
| --- | --- | --- |
| 1 | C1-S2-C3-O4 56°; S2-C3-O4-C5 70°; C3-O4-C5-C6 -82°; C6-C7-N8-O9 0°; S2-C3-N14-C15 -44° | 0.00 |
| 2 | C1-S2-C3-O4 60°; S2-C3-O4-C5 -153°; C3-O4-C5-C6 84°; C6-C7-N8-O9 179°; S2-C3-N14-C15 -46° | 5.77 |
| 3 | C1-S2-C3-O4 63°; S2-C3-O4-C5 -165°; C3-O4-C5-C6 -4°; C6-C7-N8-O9 3°; S2-C3-N14-C15 -58° | 6.12 |
| 4 | C1-S2-C3-O4 -57°; S2-C3-O4-C5 -175°; C3-O4-C5-C6 53°; C6-C7-N8-O9 177°; S2-C3-N14-C15 101° | 9.27 |
| 5 | C1-S2-C3-O4 175°; S2-C3-O4-C5 -99°; C3-O4-C5-C6 68°; C6-C7-N8-O9 177°; S2-C3-N14-C15 -42° | 9.83 |

C=C[C@@H](CO)N/C=C/OC(C)=O

| conformer | shape | ΔE (kJ/mol) |
| --- | --- | --- |
| 1 | C1-C2-C3-C4 105°; C2-C3-C4-O5 174°; C3-C4-O5-H19 70°; C2-C3-N6-C7 79°; C3-N6-C7-C8 -15°; hydrogen bond N6-H···O5 2.26 Å | 0.00 |
| 2 | C1-C2-C3-C4 -118°; C2-C3-C4-O5 -172°; C3-C4-O5-H19 -43°; C2-C3-N6-C7 74°; C3-N6-C7-C8 6° | 1.31 |
| 3 | C1-C2-C3-C4 -111°; C2-C3-C4-O5 70°; C3-C4-O5-H19 -53°; C2-C3-N6-C7 87°; C3-N6-C7-C8 -16° | 1.87 |
| 4 | C1-C2-C3-C4 105°; C2-C3-C4-O5 64°; C3-C4-O5-H19 -76°; C2-C3-N6-C7 62°; C3-N6-C7-C8 13° | 4.36 |
| 5 | C1-C2-C3-C4 117°; C2-C3-C4-O5 65°; C3-C4-O5-H19 175°; C2-C3-N6-C7 65°; C3-N6-C7-C8 14° | 4.43 |

CS(=O)(=O)CC#CCO

| conformer | shape | ΔE (kJ/mol) |
| --- | --- | --- |
| 1 | C1-S2-C5-C6 59°; C7-C8-O9-H17 56° | 0.00 |
| 2 | C1-S2-C5-C6 59°; C7-C8-O9-H17 -54° | 1.75 |
| 3 | C1-S2-C5-C6 58°; C7-C8-O9-H17 -55° | 2.72 |
| 4 | C1-S2-C5-C6 -59°; C7-C8-O9-H17 -59° | 3.28 |
| 5 | C1-S2-C5-C6 55°; C7-C8-O9-H17 179° | 5.63 |

17
CS(=O)(=O)CC#CCO conformer 1, 0.00 kJ/mol
C 0.2360 0.0641 -2.1851
S 1.5273 -0.7109 -1.2669
O 2.7559 -0.5677 -1.9889
O 1.0748 -2.0045 -0.8553
C 1.6804 0.3225 0.1944
C 0.4391 0.3958 0.9419
C -0.6269 0.4359 1.5039
C -1.9418 0.4063 2.1511
O -2.9001 -0.2945 1.3784
H 0.5446 1.0701 -2.4548
H -0.6723 0.0677 -1.5898
H 0.1091 -0.5451 -3.0768
H 2.0232 1.2992 -0.1442
H 2.4812 -0.1530 0.7617
H -1.8439 -0.0251 3.1495
H -2.3247 1.4179 2.2619
H -2.5618 -1.1786 1.2189

17
CS(=O)(=O)CC#CCO conformer 2, 1.75 kJ/mol
C 1.1725 1.6655 1.2772
S 2.0048 0.8289 -0.0337
O 3.3949 0.7292 0.2964
O 1.5932 1.4107 -1.2739
C 1.3489 -0.8397 0.0517
C -0.0910 -0.8904 -0.1158
C -1.2896 -0.8997 -0.2485
C -2.7358 -0.9125 -0.4881
O -3.0809 -1.5259 -1.7152
H 1.4278 1.1926 2.2213
H 1.5434 2.6875 1.2524
H 0.1030 1.6410 1.0908
H 1.8701 -1.3585 -0.7540
H 1.6743 -1.2613 1.0017
H -3.2341 -1.4885 0.2882
H -3.1138 0.1116 -0.4371
H -2.5875 -1.0904 -2.4134

17
CS(=O)(=O)CC#CCO conformer 3, 2.72 kJ/mol
C 0.7223 0.0522 2.3193
S -1.0078 0.0534 1.9766
O -1.6711 0.8449 2.9690
O -1.4197 -1.2936 1.7287
C -1.1320 0.9738 0.4406
C -0.3579 0.3829 -0.6351
C 0.3094 -0.1251 -1.5018
C 1.0624 -0.7551 -2.5910
O 0.5973 -0.3705 -3.8713
H 1.2431 -0.4567 1.5141
H 1.0649 1.0764 2.4358
H 0.8321 -0.4935 3.2535
H -2.2016 0.9628 0.2269
H -0.8314 1.9974 0.6596
H 2.1050 -0.4490 -2.5454
H 1.0271 -1.8398 -2.4653
H -0.3421 -0.5605 -3.9143

17
CS(=O)(=O)CC#CCO conformer 4, 3.28 kJ/mol
C 1.6168 0.7577 1.3849
S 0.9598 -0.8253 1.8036
O 2.0110 -1.6224 2.3615
O -0.2623 -0.6299 2.5208
C 0.5714 -1.5553 0.2108
C -0.3791 -0.7772 -0.5615
C -1.1664 -0.1220 -1.1982
C -2.1322 0.6779 -1.9572
O -1.5332 1.7412 -2.6757
H 2.5007 0.6272 0.7670
H 0.8505 1.3343 0.8760
H 1.8810 1.2217 2.3321
H 0.1724 -2.5359 0.4744
H 1.5162 -1.6961 -0.3125
H -2.6172 0.0499 -2.7010
H -2.9047 1.0436 -1.2772
H -1.0846 2.3106 -2.0478